Electron affinities of radicals (computed, gas phase, 298.15 K, ±0.6 kcal/mol):

radical: anion; electron affinity (kcal/mol)
C#CCC=CCOC(C=C)c1ccc([NH])cc1: C#CCC=CCOC(C=C)c1ccc([NH-])cc1; 43.0
C=C[C](C#N)OCC=CCC#N: C=C[C-](C#N)OCC=CCC#N; 43.7
C=CC(C#CC)OCC=C[O]: C=CC(C#CC)OCC=C[O-]; 50.5
C=CC(C#N)OCC=C[CH]C#N: C=CC(C#N)OCC=C[CH-]C#N; 54.4
[C]#CCC=CCOCC=C: [C-]#CCC=CCOCC=C; 71.9
C#CCC=CCOC(C=C)B([O])O: C#CCC=CCOC(C=C)B([O-])O; 72.4
[C]#CCC(C=C)OCC=CC1CC1: [C-]#CCC(C=C)OCC=CC1CC1; 74.0
[C]#CCC=CCOC(C=C)c1ccc(N)cc1: [C-]#CCC=CCOC(C=C)c1ccc(N)cc1; 75.3
[C]#CCC(C=C)OCC=Cc1ccncc1: [C-]#CCC(C=C)OCC=Cc1ccncc1; 75.5
C=CC(C#CC)OCC=CC([O])=O: C=CC(C#CC)OCC=CC(=O)[O-]; 79.9
[C]#CCC=CCOC(C=C)c1ccncc1: [C-]#CCC=CCOC(C=C)c1ccncc1; 80.0
[C]#CC(C=C)OCC=Cc1ccc(Cl)cc1: [C-]#CC(C=C)OCC=Cc1ccc(Cl)cc1; 80.7
[C]#CC=CCOC(C=C)c1ccncc1: [C-]#CC=CCOC(C=C)c1ccncc1; 83.2
[C]#CCC=CCOC(C=C)B(O)O: [C-]#CCC=CCOC(C=C)B(O)O; 85.8